**Calculated isomers (gas phase, 298.15 K, ±0.011 eV)**

C15H14N4O3S:

isomer	ΔH relative to the lowest isomer listed (eV)
O=C(C[C@@H](O)[C@@H]1CCOc2snnc21)c1cncc2cc[nH]c12	0.000
O=C(C[C@@H](O)[C@H]1CCOc2snnc21)c1cncc2cc[nH]c12	0.021

C3H8BNO2:

isomer	ΔH relative to the lowest isomer listed (eV)
C/N=C/CB(O)O	0.000
C/N=C\CB(O)O	0.423